Calculated conformers of C#C/N=C/C=C/CCO (isolated molecules, atoms numbered as in the SMILES, hydrogens last, ±0.004 eV):

| conformer | shape | energy above the lowest (eV) |
| --- | --- | --- |
| 1 | N3-C4-C5-C6 -180°; C5-C6-C7-C8 108°; C6-C7-C8-O9 -65°; C7-C8-O9-H18 56° | 0.000 |
| 2 | N3-C4-C5-C6 -180°; C5-C6-C7-C8 -121°; C6-C7-C8-O9 -62°; C7-C8-O9-H18 177° | 0.010 |
| 3 | N3-C4-C5-C6 -180°; C5-C6-C7-C8 -118°; C6-C7-C8-O9 -176°; C7-C8-O9-H18 -178° | 0.036 |
| 4 | N3-C4-C5-C6 180°; C5-C6-C7-C8 -116°; C6-C7-C8-O9 -174°; C7-C8-O9-H18 -67° | 0.042 |
| 5 | N3-C4-C5-C6 -180°; C5-C6-C7-C8 -113°; C6-C7-C8-O9 -62°; C7-C8-O9-H18 79° | 0.045 |